Computed bond dissociation enthalpies (isolated molecules, 298.15 K, from a machine-learned potential, ±0.4 kcal/mol)

**Brc1cccnn1**

bond: radicals formed | bond dissociation enthalpy (kcal/mol)
C-H: Brc1[c]ccnn1 + [H] | 112.5
C-H: Brc1c[c]cnn1 + [H] | 111.7
C-H: Brc1cc[c]nn1 + [H] | 109.6
C-Br: [Br] + [c]1cccnn1 | 77.4

**CC#CO**

C-O: [C]#CC + [OH] | 120.5
C-C: [CH3] + [C]#CO | 118.5
C-H: [CH2]C#CO + [H] | 90.8
O-H: CC#C[O] + [H] | 71.4

**[N-]=[N+]=CO**

C-O: [CH]=[N+]=[N-] + [OH] | 84.5
C-H: [N-]=[N+]=[C]O + [H] | 84.5
O-H: [N-]=[N+]=C[O] + [H] | 55.2

**O=C=C(S)CC(=O)O**

O-H: [O]C(=O)CC(S)=C=O + [H] | 110.2
C-O: O=[C]CC(S)=C=O + [OH] | 109.3
C-C: [CH2]C(S)=C=O + O=[C]O | 82.1
C-H: O=C=C(S)[CH]C(=O)O + [H] | 80.6
C-S: O=C=[C]CC(=O)O + [SH] | 77.0
C-C: O=C=[C]S + [CH2]C(=O)O | 75.7
S-H: O=C=C([S])CC(=O)O + [H] | 70.8

**O=CC(=O)F**

C-F: O=[C]C=O + [F] | 115.0
C-H: O=[C]C(=O)F + [H] | 90.4
C-C: [CH]=O + O=[C]F | 79.0

**CCC(O)C(O)C=O**

O-H: CCC(O)C([O])C=O + [H] | 109.1
O-H: CCC([O])C(O)C=O + [H] | 107.0
C-H: [CH2]CC(O)C(O)C=O + [H] | 101.6
C-H: C[CH]C(O)C(O)C=O + [H] | 99.4
C-O: CC[CH]C(O)C=O + [OH] | 97.3
C-H: CC[C](O)C(O)C=O + [H] | 94.2
C-H: CCC(O)C(O)[C]=O + [H] | 92.0
C-C: [CH3] + [CH2]C(O)C(O)C=O | 90.0
C-O: CCC(O)[CH]C=O + [OH] | 89.2
C-C: [CH2]C + O=CC(O)[CH]O | 85.6
C-C: CCC(O)[CH]O + [CH]=O | 80.5
C-H: CCC(O)[C](O)C=O + [H] | 80.1
C-C: CC[CH]O + O=C[CH]O | 69.2

**c1cc2oncc2cn1**

C-H: [c]1noc2ccncc12 + [H] | 116.8
C-H: [c]1cncc2cnoc12 + [H] | 116.1
C-H: [c]1cc2oncc2cn1 + [H] | 108.4
C-H: [c]1nccc2oncc12 + [H] | 107.2

**CS(=O)(=O)C=CCBr**

C-H: CS(=O)(=O)[C]=CCBr + [H] | 111.9
C-H: CS(=O)(=O)C=[C]CBr + [H] | 108.4
C-H: [CH2]S(=O)(=O)C=CCBr + [H] | 104.2
C-C: [CH]=CS(C)(=O)=O + [CH2]Br | 100.5
C-H: CS(=O)(=O)C=C[CH]Br + [H] | 84.9
C-S: C[S](=O)=O + [CH]=CCBr | 80.9
C-S: [CH3] + O=[S](=O)C=CCBr | 72.4
C-Br: [CH2]C=CS(C)(=O)=O + [Br] | 55.2